**Enthalpies of isomers, calculated (gas phase, 298.15 K)**

C8H10OS (±0.2 kcal/mol)

| isomer | enthalpy above the lowest of these (kcal/mol) |
| --- | --- |
| C#C/C(=C/[S@](C)=O)C1CC1 | 0.0 |
| C#C/C(=C\[S@](C)=O)C1CC1 | 1.0 |

C13H15NO2 (±0.3 kcal/mol)

| isomer | enthalpy above the lowest of these (kcal/mol) |
| --- | --- |
| C=C(C)CC(=O)O/N=C\c1ccc(C)cc1 | 1.9 |
| C=C(C)CC(=O)O/N=C/c1ccc(C)cc1 | 0.0 |

C7H7NS (±0.19 kcal/mol)

| isomer | enthalpy above the lowest of these (kcal/mol) |
| --- | --- |
| S/C=C\c1ccccn1 | 0.0 |
| S/C=C/c1ccccn1 | 1.5 |

C11H15N (±0.2 kcal/mol)

| isomer | enthalpy above the lowest of these (kcal/mol) |
| --- | --- |
| C#C/C=C/N[C@H](C=C)C1CCC1 | 1.6 |
| C#C/C=C\N[C@H](C=C)C1CCC1 | 0.0 |

C12H19BN2O2 (±0.7 kcal/mol)

| isomer | enthalpy above the lowest of these (kcal/mol) |
| --- | --- |
| OB(O)[C@H]1CCCCN1CNc1ccccc1 | 2.1 |
| OB(O)c1cccc(NC[C@H]2CCCNC2)c1 | 0.0 |

C8H8OS (±0.5 kcal/mol)

| isomer | enthalpy above the lowest of these (kcal/mol) |
| --- | --- |
| O=C/C=C/Cc1cccs1 | 24.6 |
| CC(=O)c1ccc(S)cc1 | 0.0 |

C8H15Br (±0.19 kcal/mol)

| isomer | enthalpy above the lowest of these (kcal/mol) |
| --- | --- |
| CC(C)[C@H]1CC[C@H](Br)C1 | 0.0 |
| CC(C)[C@H]1CC[C@@H](Br)C1 | 0.4 |

C6H9Cl (±0.3 kcal/mol)

| isomer | enthalpy above the lowest of these (kcal/mol) |
| --- | --- |
| Cl[C@H]1C[C@@H]1C1CC1 | 32.0 |
| C=C(C)/C(C)=C/Cl | 10.1 |
| C=C[C@H]1C[C@@H]1CCl | 23.5 |
| ClCC1=CCCC1 | 0.0 |
| ClC[C@H]1C=CCC1 | 0.9 |